Calculated conformers of CC(=O)O[C@@H]1O[C@H]1c1cccs1 (gas phase, atoms numbered as in the SMILES, hydrogens last, from a machine-learned potential, ±0.1 kcal/mol):

conformer  shape                                                  energy above the lowest (kcal/mol)
1          C1-C2-O4-C5 178°; C2-O4-C5-O6 -94°; O6-C7-C8-C9 15°    0.00
2          C1-C2-O4-C5 176°; C2-O4-C5-O6 162°; O6-C7-C8-C9 10°    0.96
3          C1-C2-O4-C5 178°; C2-O4-C5-O6 170°; O6-C7-C8-C9 105°   1.36
4          C1-C2-O4-C5 178°; C2-O4-C5-O6 -94°; O6-C7-C8-C9 135°   1.76
5          C1-C2-O4-C5 -173°; C2-O4-C5-O6 57°; O6-C7-C8-C9 -159°  2.53